Enthalpies of isomers of C10H12 (calculated, gas phase, 298.15 K, ±0.2 kcal/mol)

isomer	relative enthalpy (kcal/mol)
C=C(C)/C=C/C(=C)C#CC	0.0
C=C(C)/C=C\C(=C)C#CC	7.8